**Tautomers, calculated (gas phase, 298.15 K, ±1.4 to 3 kJ/mol)**

tautomer A: tautomer B, ΔH (A to B) (kJ/mol), ΔG (A to B) (kJ/mol), B at equilibrium (%)
O=C(O)C(=O)CBr: O=C(O)C(O)=CBr, 9.4, 11.4, 1
CN(C)CNC(=O)NCCO: CN(C)CNC(O)=NCCO, 67.0, 67.2, <1
CN(C)CNC(=O)NCCO: CN(C)CN=C(O)NCCO, 58.4, 57.8, <1
O=C1CC(Cc2ccccc2)CN1C1CC1: OC1=CC(Cc2ccccc2)CN1C1CC1, 108.7, 106.5, <1
O=C1C=CCC(c2ccc(Cl)cc2)C1: OC1=CC=CC(c2ccc(Cl)cc2)C1, 43.3, 44.7, <1
O=C1C=CCC(c2ccc(Cl)cc2)C1: OC1=CC(c2ccc(Cl)cc2)C=CC1, 43.8, 43.5, <1
O=C1C=CCC(c2ccc(Cl)cc2)C1: O=C1CC=CC(c2ccc(Cl)cc2)C1, 12.2, 11.2, 1
O=C1C=CCC(c2ccc(Cl)cc2)C1: OC1=CC(c2ccc(Cl)cc2)CC=C1, 49.1, 49.8, <1